**Calculated conformers (isolated molecules, atoms numbered as in the SMILES, hydrogens last, from a machine-learned potential, ±0.004 eV)**

**O=C(C[C@@H]1CCS[C@@H]1C(F)(F)F)[C@@H]1CCc2cnnnc2C1**

conformer  shape                                                                      ΔE (eV)
1          O1-C2-C3-C4 -1°; C2-C3-C4-C5 -171°; S7-C8-C9-F10 170°; O1-C2-C13-C14 -28°  0.000
2          O1-C2-C3-C4 5°; C2-C3-C4-C5 -171°; S7-C8-C9-F10 -70°; O1-C2-C13-C14 13°    0.015
3          O1-C2-C3-C4 10°; C2-C3-C4-C5 -173°; S7-C8-C9-F10 -70°; O1-C2-C13-C14 84°   0.024
4          O1-C2-C3-C4 -11°; C2-C3-C4-C5 -69°; S7-C8-C9-F10 169°; O1-C2-C13-C14 87°   0.034
5          O1-C2-C3-C4 8°; C2-C3-C4-C5 -172°; S7-C8-C9-F10 -70°; O1-C2-C13-C14 -144°  0.063

**O=C(C[C@@H]1CCS[C@@H]1C(F)(F)F)[C@H]1CCc2cnnnc2C1**

conformer  shape                                                                       ΔE (eV)
1          O1-C2-C3-C4 21°; C2-C3-C4-C5 -174°; S7-C8-C9-F10 52°; O1-C2-C13-C14 -3°     0.000
2          O1-C2-C3-C4 5°; C2-C3-C4-C5 -171°; S7-C8-C9-F10 51°; O1-C2-C13-C14 -95°     0.005
3          O1-C2-C3-C4 -16°; C2-C3-C4-C5 -69°; S7-C8-C9-F10 -71°; O1-C2-C13-C14 -24°   0.052
4          O1-C2-C3-C4 -23°; C2-C3-C4-C5 -69°; S7-C8-C9-F10 51°; O1-C2-C13-C14 -118°   0.064
5          O1-C2-C3-C4 -14°; C2-C3-C4-C5 -70°; S7-C8-C9-F10 -71°; O1-C2-C13-C14 -100°  0.071